Electron affinities of radicals (calculated, isolated molecules, 298.15 K, ±0.5 kcal/mol)

{"radical": "C=C(S)COC=CC[NH]", "anion": "C=C(S)COC=CC[NH-]", "electron_affinity_kcal_per_mol": 23.7}
{"radical": "C=C([NH])COC=CO", "anion": "C=C([NH-])COC=CO", "electron_affinity_kcal_per_mol": 37.4}
{"radical": "C=C(N)COC=C[O]", "anion": "C=C(N)COC=C[O-]", "electron_affinity_kcal_per_mol": 45.6}
{"radical": "[CH2]C(=O)C(=C)COC=C", "anion": "C=COCC(=C)C([CH2-])=O", "electron_affinity_kcal_per_mol": 48.1}
{"radical": "C=C([S])COC=CCN", "anion": "C=C([S-])COC=CCN", "electron_affinity_kcal_per_mol": 56.8}
{"radical": "C=COCC(=C)B([O])O", "anion": "C=COCC(=C)B([O-])O", "electron_affinity_kcal_per_mol": 75.8}
{"radical": "C=COCC(=C)C([O])=O", "anion": "C=COCC(=C)C(=O)[O-]", "electron_affinity_kcal_per_mol": 85.6}